## Calculated geometry (gas phase, Å, at the energy minimum)

49
C15H25N3O5S
H -0.288 4.001 1.363
C -1.612 1.831 3.622
N 2.326 3.708 -0.856
H -0.706 -0.231 1.060
C -1.885 -1.620 -1.265
H 0.117 0.511 -3.195
C 1.148 1.141 -0.561
H 1.558 0.078 2.093
C 1.694 -0.981 -1.633
C -0.607 3.069 1.805
H -1.283 -3.632 -1.667
H 2.095 -0.710 -2.617
C -0.361 0.225 -2.253
H 0.599 -3.806 -0.105
O 1.878 -0.263 1.253
H 1.440 4.169 -0.700
C -1.177 -2.910 -0.851
O 0.087 1.982 -0.164
C -1.435 0.645 2.905
H -0.695 -1.914 2.556
C -1.740 -1.697 2.788
N 0.659 -0.027 -1.221
C 1.232 -2.442 -1.641
S 2.120 2.311 -1.677
H -2.137 -0.504 -3.092
H -2.137 -2.475 3.433
O 3.416 1.720 -1.827
H -2.314 -1.661 1.861
O -1.867 -0.487 3.515
C -1.319 -0.937 -2.514
H 3.017 0.787 0.082
H -1.344 3.948 3.616
H -2.071 1.787 4.598
H -0.942 1.079 -1.918
H -0.864 -1.679 -3.169
C -1.203 3.030 3.065
C 0.304 -2.824 -0.481
C -0.434 1.884 1.111
H 0.454 -2.120 0.338
C -0.854 0.664 1.640
N 2.108 0.930 0.507
H -2.931 -1.874 -1.449
H 2.838 3.567 0.006
H -1.718 -3.338 -0.002
H 2.515 -0.909 -0.927
H 2.142 -3.042 -1.597
H 0.762 -2.694 -2.591
H -1.890 -0.905 -0.441
O 1.304 2.613 -2.804
SMILES: COc1cccc(O[C@@](NO)(N2CCCCCCC2)S(N)(=O)=O)c1